A distorted molecule: calculated positions (pm), relaxed positions (pm), forces (nN, ±0.014) and work on the way back, half of force times distance (zJ); atoms in the order of the SMILES, hydrogens last

C=C[C@H](Cl)N/C=C/C

atom	x (pm)	y (pm)	z (pm)	x0 (pm)	y0 (pm)	z0 (pm)	Fx (nN)	Fy (nN)	Fz (nN)	work (zJ)
C1	204.0	243.1	-100.2	190.6	249.1	-100.9	-9.327	16.857	8.846	110
C2	187.3	129.1	-126.6	202.2	117.8	-119.9	5.648	-23.668	-3.492	164
C3	101.8	9.4	-62.5	104.6	16.5	-69.4	0.456	5.438	-2.188	27
Cl4	82.8	-108.8	-199.7	85.0	-109.0	-206.1	0.117	-0.600	0.589	-2
N5	-17.3	75.0	-24.4	-16.9	71.8	-28.2	-4.106	-1.792	2.198	-2
C6	-132.4	-0.3	37.9	-112.0	-4.6	40.8	17.120	-5.463	-4.895	179
C7	-103.6	-118.5	87.3	-98.4	-130.6	82.8	-1.115	-8.078	1.979	42
C8	-234.9	-200.3	173.0	-202.9	-199.6	164.6	31.619	-23.564	-4.827	518
H9	120.1	296.7	-52.8	108.2	291.6	-45.6	0.367	-0.065	1.120	2
H10	254.8	310.1	-147.2	265.4	316.6	-139.6	6.701	5.314	-4.287	36
H11	293.0	102.5	-169.9	286.7	77.0	-173.5	-3.618	-2.011	-0.350	38
H12	152.2	-32.7	24.1	146.8	-43.4	10.8	0.069	-0.630	-0.569	7
H13	-52.3	128.4	-99.9	-55.9	137.8	-93.5	-0.382	1.157	-1.297	2
H14	-206.5	45.3	68.9	-202.4	50.8	62.9	-11.365	7.812	3.569	-13
H15	-5.7	-192.0	63.6	-9.8	-187.3	57.0	-4.534	3.910	0.997	15
H16	-160.4	-240.0	282.2	-163.8	-229.8	261.8	-4.306	1.934	-4.945	68
H17	-234.2	-289.3	110.4	-238.4	-289.9	114.7	-2.544	0.513	0.566	6
H18	-283.5	-136.4	192.2	-288.5	-134.5	181.6	-20.801	22.935	6.989	37

Sum of the work: 1235 zJ. Energy above the relaxed shape: 1260 zJ